Enthalpies of isomers, calculated (gas phase, 298.15 K)

C4H6ClN (±0.16 kcal/mol):

isomer: enthalpy above the lowest of these (kcal/mol)
N/C=C\C=C\Cl: 1.5
N/C=C/C=C/Cl: 1.1
N/C=C\C=C/Cl: 0.7
N/C=C/C=C\Cl: 0.0

C12H13FSi (±0.6 kcal/mol):

Fc1ccc(/C=C/C=C/C=C/[SiH3])cc1: 9.3
Fc1ccc([C@H]2C=C[C@@H]([SiH3])C=C2)cc1: 0.0

C15H26N2O2S (±0.3 kcal/mol):

C1CO[C@@H](OC[C@@H]2NCC[C@@H]3[C@@H]4CC[C@@H]4CC[C@@H]3S2)N1: 4.4
C1CO[C@@H](OC[C@@H]2NCC[C@@H]3[C@H]4CC[C@@H]4CC[C@H]3S2)N1: 2.8
C1CO[C@@H](OC[C@@H]2NCC[C@H]3[C@H]4CC[C@H]4CC[C@H]3S2)N1: 2.3
C1CO[C@@H](OC[C@@H]2NCC[C@@H]3[C@H]4CC[C@H]4CC[C@H]3S2)N1: 0.0

C9H8N6OS (±0.7 kcal/mol):

CC(=O)n1ncnc1N(C)C#Cc1ncsn1: 9.2
O=C(N[C@@H]1CCc2cnncc21)c1nnns1: 0.0

C8H14N2O2 (±0.2 kcal/mol):

NC(=O)C1(/C=N\O)CCCCC1: 1.7
NC(=O)C1(/C=N/O)CCCCC1: 0.0

C11H11FN2O3 (±0.7 kcal/mol):

C#C[C@@H]1CC[C@H]1N[C@@H](c1cc(F)co1)[N+](=O)[O-]: 122.7
OCCCc1conc1Oc1ccc(F)cn1: 27.6
CC(=O)NC/C(=N\O)c1cccc(C=O)c1F: 10.1
CC(=O)NCC(=O)O/N=C/c1ccc(F)cc1: 0.0

C6H13NS (±0.18 kcal/mol):

CSC/C=C\N(C)C: 4.2
CSC/C=C/N(C)C: 0.0

C13H18 (±0.2 kcal/mol):

CC(C)(C)/C=C\Cc1ccccc1: 4.1
CC(C)(C)/C=C/Cc1ccccc1: 0.0